Enthalpies of isomers of C9H17Br (computed, isolated molecules, 298.15 K, from a machine-learned potential, ±0.8 kJ/mol)

isomer: ΔH relative to the lowest isomer listed (kJ/mol)
- CC(C)[C@H]1CCC[C@H](Br)C1: 1
- CC(C)[C@H]1CCC[C@@H](Br)C1: 0